## Computed geometry (isolated molecules, Å, at the energy minimum)

### O/N=C\n1nnc(COC(F)(F)F)n1, C4H4F3N5O2

Rotational constants (GHz): 2.419, 0.249, 0.242

18
O/N=C\n1nnc(COC(F)(F)F)n1 C4H4F3N5O2
O -1.09 0.57 -1.93
H -1.98 1.41 -0.26
H 0.86 -2.47 2.79
H 3.28 -0.59 1.28
C -0.27 0.28 0.25
C -0.99 1.21 -0.65
F -1.77 0.58 -3.97
N -0.90 -0.64 1.02
N 1.04 0.24 0.38
H -0.43 2.14 -0.75
F -1.16 2.45 -3.11
C -1.75 1.28 -2.86
N 1.20 -0.74 1.26
F -3.01 1.54 -2.50
O 1.72 -2.77 3.13
C 2.47 -1.14 1.72
N 2.73 -2.06 2.56
N 0.04 -1.28 1.65

### O/N=C/n1nnc(O[C@H](O)c2nnon2)n1, C4H4N8O4

Rotational constants (GHz): 1.823, 0.199, 0.188

20
O/N=C/n1nnc(O[C@H](O)c2nnon2)n1 C4H4N8O4
N -1.13 -2.35 3.34
C -1.68 -2.39 2.20
N 3.38 3.27 -1.95
C 1.50 2.31 -1.80
H -2.50 -3.03 1.90
O 0.75 0.25 -2.59
H -1.27 -3.13 5.01
C -0.16 -0.20 0.07
H -0.50 1.62 -1.69
N -0.19 -0.69 1.30
O 0.71 0.73 -0.30
N 1.17 3.55 -2.01
N 2.87 2.15 -1.77
O -1.76 -3.25 4.19
C 0.51 1.21 -1.63
O 2.34 4.20 -2.12
N -1.19 -1.56 1.18
H -0.00 -0.35 -2.58
N -1.09 -0.74 -0.75
N -1.75 -1.60 -0.02

### O/N=C/n1nnnc1F, C2H2FN5O

Rotational constants (GHz): 3.848, 1.169, 0.897

11
O/N=C/n1nnnc1F C2H2FN5O
C -1.32 -0.85 0.29
N -2.67 0.78 0.31
O 2.84 0.07 -0.43
N -1.52 1.30 0.08
F -0.77 -2.02 0.33
N 1.56 -0.41 -0.20
H 3.37 -0.73 -0.43
C 0.74 0.55 -0.17
N -0.62 0.28 0.06
N -2.58 -0.58 0.45
H 0.97 1.60 -0.30

### O/N=C/n1nnnc1NO[C@H](B(O)O)[C@@H]1CCCCO1, C8H15BN6O5

Rotational constants (GHz): 0.558, 0.187, 0.144

35
O/N=C/n1nnnc1NO[C@H](B(O)O)[C@@H]1CCCCO1 C8H15BN6O5
C -4.65 1.58 0.26
N -1.84 0.55 -0.31
H 0.51 -1.54 1.45
H -0.60 0.96 -3.84
N -3.91 1.09 2.48
O -0.83 -0.40 -0.36
C 2.65 -1.93 1.59
B 0.46 0.64 -2.25
C 1.46 -1.06 1.21
H 2.36 0.72 -2.29
N -4.44 1.54 -0.99
O 1.62 0.90 -2.89
H -5.55 1.93 0.75
C 3.86 -0.94 -0.35
N -3.67 1.12 1.13
H 1.41 -1.67 -0.86
H 4.11 -0.35 1.69
H 4.73 -0.38 -0.69
H 2.55 -2.91 1.11
H 0.52 1.13 -0.08
H -2.45 0.52 -1.12
H 1.49 -0.12 1.76
N -2.87 0.56 3.00
C 0.41 0.24 -0.71
O 2.74 -0.11 -0.63
H 3.78 -1.86 -0.94
O -5.46 2.01 -1.79
H 4.80 -1.92 1.30
O -0.73 0.71 -2.92
C 3.95 -1.27 1.13
H -6.20 2.27 -1.22
C -2.44 0.59 0.92
H 2.66 -2.10 2.66
N -1.93 0.23 2.07
C 1.50 -0.74 -0.28

### O/N=C\n1nnnc1NO[C@H](B(O)O)[C@H]1CCCCO1, C8H15BN6O5

Rotational constants (GHz): 0.501, 0.216, 0.156

35
O/N=C\n1nnnc1NO[C@H](B(O)O)[C@H]1CCCCO1 C8H15BN6O5
H 2.54 -0.05 -4.09
H -3.80 -2.07 0.85
H -1.09 0.11 -3.08
C 1.97 0.45 -2.07
H 3.38 1.58 -0.34
C 0.66 -1.03 -3.61
N -1.94 -0.64 3.61
O 1.49 2.57 1.95
C 0.70 0.60 -1.23
C 0.92 0.74 0.26
C -2.53 -1.91 3.53
H -2.47 -2.49 4.44
O -3.27 -1.56 1.47
H 2.54 1.38 -2.03
C -0.53 -0.77 -2.72
N -0.87 -0.19 1.49
H 2.58 -0.36 -1.65
C 1.63 0.15 -3.52
N -1.23 1.03 4.71
H 1.16 -1.95 -3.28
H 1.28 -0.23 0.62
H 0.14 1.47 -1.59
N -0.78 1.19 3.43
O -0.13 -0.56 -1.38
O 3.13 2.13 0.39
N -1.90 -0.04 4.85
N -3.17 -2.42 2.55
H 0.64 2.29 2.32
H 1.16 1.03 -3.97
H -1.21 -1.62 -2.70
C -1.22 0.14 2.77
H 0.33 -1.18 -4.64
H -1.60 -0.62 0.94
O -0.39 0.96 0.84
B 1.88 1.88 0.87

### O/N=C\n1nnnc1NO[C@H](B(O)O)[C@@H]1CCCCO1, C8H15BN6O5

Rotational constants (GHz): 0.544, 0.216, 0.171

35
O/N=C\n1nnnc1NO[C@H](B(O)O)[C@@H]1CCCCO1 C8H15BN6O5
O 1.17 2.63 1.90
H -0.18 0.20 3.39
O 0.31 2.27 -0.71
H 0.40 -0.50 1.09
C 2.09 2.40 -2.34
H -3.63 -4.37 1.07
C -2.91 -3.70 0.64
O 0.33 1.03 3.36
H -1.76 -3.01 -2.02
C -1.75 -1.67 1.65
C 2.39 0.92 -2.15
N -1.98 -0.72 0.69
H 0.40 3.74 -2.07
N -2.17 -2.95 1.58
H 2.31 2.72 -3.37
N -1.35 -2.65 3.51
H 3.45 0.72 -2.29
B 0.54 1.45 2.10
H -0.15 0.34 -1.25
O -1.41 0.51 0.99
H 1.11 2.87 0.96
H 2.72 3.00 -1.68
H -0.01 2.15 -2.74
C 1.94 0.47 -0.76
H 2.56 0.94 0.00
H 2.04 -0.61 -0.66
H 1.85 0.35 -2.91
C 0.49 0.87 -0.52
N -1.92 -3.54 2.80
C 0.04 0.51 0.88
N -2.78 -3.69 -0.62
H -1.81 -1.03 -0.26
N -1.22 -1.46 2.84
O -1.76 -2.85 -1.07
C 0.64 2.68 -2.03